## Computed conformers (isolated molecules, atoms numbered as in the SMILES, hydrogens last, machine-learned potential, ±0.004 eV)

### CC(=O)O[C@](N)(O)CC1CCC1

conformer	shape	energy above the lowest (eV)
1	C1-C2-O4-C5 179°; C2-O4-C5-N6 165°; O4-C5-N6-H16 58°; O4-C5-O7-H18 -56°; O4-C5-C8-C9 -179°; hydrogen bond O7-H···O3 1.91 Å	0.000
2	C1-C2-O4-C5 180°; C2-O4-C5-N6 68°; O4-C5-N6-H16 170°; O4-C5-O7-H18 65°; O4-C5-C8-C9 63°; hydrogen bond O7-H···O3 2.05 Å	0.001
3	C1-C2-O4-C5 -180°; C2-O4-C5-N6 66°; O4-C5-N6-H16 -60°; O4-C5-O7-H18 66°; O4-C5-C8-C9 178°; hydrogen bond O7-H···O3 2.04 Å	0.004
4	C1-C2-O4-C5 -177°; C2-O4-C5-N6 -59°; O4-C5-N6-H16 65°; O4-C5-O7-H18 71°; O4-C5-C8-C9 54°; hydrogen bond N6-H···O3 2.15 Å	0.035
5	C1-C2-O4-C5 179°; C2-O4-C5-N6 169°; O4-C5-N6-H16 -180°; O4-C5-O7-H18 -62°; O4-C5-C8-C9 -174°; hydrogen bond O7-H···O3 1.97 Å	0.044

### CC(C)[C@H](CC=O)Cc1ccc(Cl)cc1

conformer	shape	energy above the lowest (eV)
1	C1-C2-C4-C5 -173°; C2-C4-C5-C6 -63°; C4-C5-C6-O7 -4°; C2-C4-C8-C9 176°; C4-C8-C9-C10 70°	0.000
2	C1-C2-C4-C5 56°; C2-C4-C5-C6 163°; C4-C5-C6-O7 117°; C2-C4-C8-C9 -60°; C4-C8-C9-C10 -72°	0.011
3	C1-C2-C4-C5 -50°; C2-C4-C5-C6 171°; C4-C5-C6-O7 120°; C2-C4-C8-C9 62°; C4-C8-C9-C10 -91°	0.020
4	C1-C2-C4-C5 -51°; C2-C4-C5-C6 -56°; C4-C5-C6-O7 -90°; C2-C4-C8-C9 -172°; C4-C8-C9-C10 76°	0.031
5	C1-C2-C4-C5 -59°; C2-C4-C5-C6 93°; C4-C5-C6-O7 11°; C2-C4-C8-C9 -57°; C4-C8-C9-C10 -65°	0.041